Reaction energies (computed, isolated molecules, 298.15 K, ±0.02 eV):

{"reaction": "C=CC(C)CC(C)C + BrBr → CC(C)CC(C)C(Br)CBr", "reaction_enthalpy_ev": -1.216, "gibbs_energy_of_reaction_ev": -0.697}
{"reaction": "C=CC(C)CC(C)C + ClCl → C=CC(C)(Cl)CC(C)C + Cl", "reaction_enthalpy_ev": -1.293, "gibbs_energy_of_reaction_ev": -1.240}
{"reaction": "C=CC(C)CC(C)C + C → C=CC + CCCC(C)C", "reaction_enthalpy_ev": 0.187, "gibbs_energy_of_reaction_ev": 0.083}
{"reaction": "C=CC(C)CC(C)C + [H][H] → CCC(C)CC(C)C", "reaction_enthalpy_ev": -1.258, "gibbs_energy_of_reaction_ev": -0.885}
{"reaction": "C=CC(C)CC(C)C + Cl → CC(C)CC(C)CCCl", "reaction_enthalpy_ev": -0.616, "gibbs_energy_of_reaction_ev": -0.136}
{"reaction": "C=CC(C)CC(C)C + Cl → CC(C)CC(C)C(C)Cl", "reaction_enthalpy_ev": -0.746, "gibbs_energy_of_reaction_ev": -0.257}
{"reaction": "C=CC(C)CC(C)C + O → CC(C)CC(C)C(C)O", "reaction_enthalpy_ev": -0.465, "gibbs_energy_of_reaction_ev": 0.032}
{"reaction": "C=CC(C)CC(C)C + Br → CC(C)CC(C)CCBr", "reaction_enthalpy_ev": -0.716, "gibbs_energy_of_reaction_ev": -0.227}
{"reaction": "C=CC(C)CC(N)=O + BrBr → CC(CC(N)=O)C(Br)CBr", "reaction_enthalpy_ev": -1.306, "gibbs_energy_of_reaction_ev": -0.800}
{"reaction": "C=CC(C)CC(N)=O + Cl → CC(CCCl)CC(N)=O", "reaction_enthalpy_ev": -0.666, "gibbs_energy_of_reaction_ev": -0.181}
{"reaction": "C=CC(C)CC(N)=O + Br → CC(Br)C(C)CC(N)=O", "reaction_enthalpy_ev": -0.870, "gibbs_energy_of_reaction_ev": -0.392}
{"reaction": "C=CC(C)CC(N)=O + O → CC(CCO)CC(N)=O", "reaction_enthalpy_ev": -0.498, "gibbs_energy_of_reaction_ev": 0.037}
{"reaction": "C=CC(C)CC(N)=O + Br → CC(CCBr)CC(N)=O", "reaction_enthalpy_ev": -0.734, "gibbs_energy_of_reaction_ev": -0.253}
{"reaction": "C=CC(C)CC(N)=O + ClCl → C=CC(C)(Cl)CC(N)=O + Cl", "reaction_enthalpy_ev": -1.348, "gibbs_energy_of_reaction_ev": -1.273}
{"reaction": "C=CC(C)CC(N)=O + C → C=CCC + CCC(N)=O", "reaction_enthalpy_ev": 0.188, "gibbs_energy_of_reaction_ev": 0.065}
{"reaction": "C=CC(C)CC(N)=O + ClCl → C=CC(CCl)CC(N)=O + Cl", "reaction_enthalpy_ev": -1.272, "gibbs_energy_of_reaction_ev": -1.242}
{"reaction": "C=CC(C)CC1CC1 + C → C=CC + CCCC1CC1", "reaction_enthalpy_ev": 0.179, "gibbs_energy_of_reaction_ev": 0.089}
{"reaction": "C=CC(C)CC1CC1 + ClCl → C=CC(C)CC1(Cl)CC1 + Cl", "reaction_enthalpy_ev": -1.318, "gibbs_energy_of_reaction_ev": -1.269}
{"reaction": "C=CC(C)CC1CC1 + O → CC(CCO)CC1CC1", "reaction_enthalpy_ev": -0.317, "gibbs_energy_of_reaction_ev": 0.176}
{"reaction": "C=CC(C)CC1CC1 + C=CC=C → CC(CC1CC1)C1CC=CCC1", "reaction_enthalpy_ev": -1.618, "gibbs_energy_of_reaction_ev": -0.961}
{"reaction": "C=CC(C)CC1CC1 + C → C=CCC + CCC1CC1", "reaction_enthalpy_ev": 0.199, "gibbs_energy_of_reaction_ev": 0.107}
{"reaction": "C=CC(C)CC1CC1 + Br → CC(CCBr)CC1CC1", "reaction_enthalpy_ev": -0.711, "gibbs_energy_of_reaction_ev": -0.223}
{"reaction": "C=CC(C)CC1CC1 + Cl → CC(CCCl)CC1CC1", "reaction_enthalpy_ev": -0.621, "gibbs_energy_of_reaction_ev": -0.138}
{"reaction": "C=CC(C)CC1CC1 + O → CC(O)C(C)CC1CC1", "reaction_enthalpy_ev": -0.475, "gibbs_energy_of_reaction_ev": 0.026}
{"reaction": "C=CC(C)CCN + Cl → CC(Cl)C(C)CCN", "reaction_enthalpy_ev": -0.724, "gibbs_energy_of_reaction_ev": -0.251}
{"reaction": "C=CC(C)CCN + C=CC=C → CC(CCN)C1CC=CCC1", "reaction_enthalpy_ev": -1.624, "gibbs_energy_of_reaction_ev": -0.965}
{"reaction": "C=CC(C)CCN + [H][H] → CCC(C)CCN", "reaction_enthalpy_ev": -1.248, "gibbs_energy_of_reaction_ev": -0.875}
{"reaction": "C=CC(C)CCN + C → C=CCCCN + CC", "reaction_enthalpy_ev": 0.187, "gibbs_energy_of_reaction_ev": 0.144}
{"reaction": "C=CC(C)CCN + Cl → CC(CCN)CCCl", "reaction_enthalpy_ev": -0.606, "gibbs_energy_of_reaction_ev": -0.133}
{"reaction": "C=CC(C)CCN + Br → CC(Br)C(C)CCN", "reaction_enthalpy_ev": -0.824, "gibbs_energy_of_reaction_ev": -0.350}
{"reaction": "C=CC(C)CCN + O → CC(CCN)CCO", "reaction_enthalpy_ev": -0.401, "gibbs_energy_of_reaction_ev": 0.140}
{"reaction": "C=CC(C)CCN + BrBr → CC(CCN)C(Br)CBr", "reaction_enthalpy_ev": -1.199, "gibbs_energy_of_reaction_ev": -0.689}